Bond dissociation enthalpy by substituent, computed (isolated molecules, 298.15 K, ±0.5 kcal/mol)

{"substituent": "2-oxopropyl", "molecule": "CSC(N)CCC(C)=O", "product": "CSC([NH])CCC(C)=O + [H]", "bond_dissociation_enthalpy_kcal_per_mol": 100.5}
{"substituent": "methoxymethyl", "molecule": "COCCC(N)SC", "product": "COCCC([NH])SC + [H]", "bond_dissociation_enthalpy_kcal_per_mol": 99.7}
{"substituent": "allyl", "molecule": "C=CCCC(N)SC", "product": "C=CCCC([NH])SC + [H]", "bond_dissociation_enthalpy_kcal_per_mol": 100.2}
{"substituent": "4-aminophenyl", "molecule": "CSC(N)Cc1ccc(N)cc1", "product": "CSC([NH])Cc1ccc(N)cc1 + [H]", "bond_dissociation_enthalpy_kcal_per_mol": 100.0}
{"substituent": "carboxymethyl", "molecule": "CSC(N)CCC(=O)O", "product": "CSC([NH])CCC(=O)O + [H]", "bond_dissociation_enthalpy_kcal_per_mol": 99.8}
{"substituent": "H", "molecule": "CSC(C)N", "product": "CSC(C)[NH] + [H]", "bond_dissociation_enthalpy_kcal_per_mol": 100.1}

{"substituent": "formyl", "molecule": "CC(=O)C(C)(C)CC=O", "product": "[CH2]C(C)(CC=O)C(C)=O + [H]", "bond_dissociation_enthalpy_kcal_per_mol": 101.4}
{"substituent": "bromo", "molecule": "CC(=O)C(C)(C)CBr", "product": "[CH2]C(C)(CBr)C(C)=O + [H]", "bond_dissociation_enthalpy_kcal_per_mol": 101.5}
{"substituent": "cyano", "molecule": "CC(=O)C(C)(C)CC#N", "product": "[CH2]C(C)(CC#N)C(C)=O + [H]", "bond_dissociation_enthalpy_kcal_per_mol": 101.8}
{"substituent": "methyl", "molecule": "CCC(C)(C)C(C)=O", "product": "[CH2]C(C)(CC)C(C)=O + [H]", "bond_dissociation_enthalpy_kcal_per_mol": 101.3}
{"substituent": "hydroxymethyl", "molecule": "CC(=O)C(C)(C)CCO", "product": "[CH2]C(C)(CCO)C(C)=O + [H]", "bond_dissociation_enthalpy_kcal_per_mol": 101.7}
{"substituent": "amino", "molecule": "CC(=O)C(C)(C)CN", "product": "[CH2]C(C)(CN)C(C)=O + [H]", "bond_dissociation_enthalpy_kcal_per_mol": 101.2}
{"substituent": "tert-butyl", "molecule": "CC(=O)C(C)(C)CC(C)(C)C", "product": "[CH2]C(C)(CC(C)(C)C)C(C)=O + [H]", "bond_dissociation_enthalpy_kcal_per_mol": 101.0}
{"substituent": "H", "molecule": "CC(=O)C(C)(C)C", "product": "[CH2]C(C)(C)C(C)=O + [H]", "bond_dissociation_enthalpy_kcal_per_mol": 101.5}
{"substituent": "vinyl", "molecule": "C=CCC(C)(C)C(C)=O", "product": "[CH2]C(C)(CC=C)C(C)=O + [H]", "bond_dissociation_enthalpy_kcal_per_mol": 101.3}
{"substituent": "methoxy", "molecule": "COCC(C)(C)C(C)=O", "product": "[CH2]C(C)(COC)C(C)=O + [H]", "bond_dissociation_enthalpy_kcal_per_mol": 101.2}
{"substituent": "acetamido", "molecule": "CC(=O)NCC(C)(C)C(C)=O", "product": "[CH2]C(C)(CNC(C)=O)C(C)=O + [H]", "bond_dissociation_enthalpy_kcal_per_mol": 101.7}
{"substituent": "ethyl", "molecule": "CCCC(C)(C)C(C)=O", "product": "[CH2]C(C)(CCC)C(C)=O + [H]", "bond_dissociation_enthalpy_kcal_per_mol": 101.9}
{"substituent": "acetyl", "molecule": "CC(=O)CC(C)(C)C(C)=O", "product": "[CH2]C(C)(CC(C)=O)C(C)=O + [H]", "bond_dissociation_enthalpy_kcal_per_mol": 101.3}
{"substituent": "methoxycarbonyl", "molecule": "COC(=O)CC(C)(C)C(C)=O", "product": "[CH2]C(C)(CC(=O)OC)C(C)=O + [H]", "bond_dissociation_enthalpy_kcal_per_mol": 101.4}
{"substituent": "aminomethyl", "molecule": "CC(=O)C(C)(C)CCN", "product": "[CH2]C(C)(CCN)C(C)=O + [H]", "bond_dissociation_enthalpy_kcal_per_mol": 101.6}
{"substituent": "acetoxy", "molecule": "CC(=O)OCC(C)(C)C(C)=O", "product": "[CH2]C(C)(COC(C)=O)C(C)=O + [H]", "bond_dissociation_enthalpy_kcal_per_mol": 101.5}
{"substituent": "isopropyl", "molecule": "CC(=O)C(C)(C)CC(C)C", "product": "[CH2]C(C)(CC(C)C)C(C)=O + [H]", "bond_dissociation_enthalpy_kcal_per_mol": 101.2}
{"substituent": "nitro", "molecule": "CC(=O)C(C)(C)C[N+](=O)[O-]", "product": "[CH2]C(C)(C[N+](=O)[O-])C(C)=O + [H]", "bond_dissociation_enthalpy_kcal_per_mol": 101.6}
{"substituent": "dimethylamino", "molecule": "CC(=O)C(C)(C)CN(C)C", "product": "[CH2]C(C)(CN(C)C)C(C)=O + [H]", "bond_dissociation_enthalpy_kcal_per_mol": 101.3}
{"substituent": "methylthio", "molecule": "CSCC(C)(C)C(C)=O", "product": "[CH2]C(C)(CSC)C(C)=O + [H]", "bond_dissociation_enthalpy_kcal_per_mol": 101.6}

{"substituent": "4-cyanophenyl", "molecule": "CC(C(=O)O)c1ccc(C#N)cc1", "product": "C[C](C(=O)O)c1ccc(C#N)cc1 + [H]", "bond_dissociation_enthalpy_kcal_per_mol": 84.8}
{"substituent": "2-hydroxyethyl", "molecule": "CC(CCO)C(=O)O", "product": "C[C](CCO)C(=O)O + [H]", "bond_dissociation_enthalpy_kcal_per_mol": 89.8}
{"substituent": "trifluoromethoxy", "molecule": "CC(OC(F)(F)F)C(=O)O", "product": "C[C](OC(F)(F)F)C(=O)O + [H]", "bond_dissociation_enthalpy_kcal_per_mol": 91.2}
{"substituent": "dimethylphosphino", "molecule": "CC(C(=O)O)P(C)C", "product": "C[C](C(=O)O)P(C)C + [H]", "bond_dissociation_enthalpy_kcal_per_mol": 89.6}
{"substituent": "acetamido", "molecule": "CC(=O)NC(C)C(=O)O", "product": "C[C](NC(C)=O)C(=O)O + [H]", "bond_dissociation_enthalpy_kcal_per_mol": 83.5}
{"substituent": "4-methylphenyl", "molecule": "Cc1ccc(C(C)C(=O)O)cc1", "product": "C[C](C(=O)O)c1ccc(C)cc1 + [H]", "bond_dissociation_enthalpy_kcal_per_mol": 89.4}
{"substituent": "carboxymethyl", "molecule": "CC(CC(=O)O)C(=O)O", "product": "C[C](CC(=O)O)C(=O)O + [H]", "bond_dissociation_enthalpy_kcal_per_mol": 91.9}
{"substituent": "2-oxopropyl", "molecule": "CC(=O)CC(C)C(=O)O", "product": "C[C](CC(C)=O)C(=O)O + [H]", "bond_dissociation_enthalpy_kcal_per_mol": 91.5}
{"substituent": "methylthio", "molecule": "CSC(C)C(=O)O", "product": "CS[C](C)C(=O)O + [H]", "bond_dissociation_enthalpy_kcal_per_mol": 84.7}
{"substituent": "acetoxy", "molecule": "CC(=O)OC(C)C(=O)O", "product": "C[C](OC(C)=O)C(=O)O + [H]", "bond_dissociation_enthalpy_kcal_per_mol": 92.8}
{"substituent": "4-chlorophenyl", "molecule": "CC(C(=O)O)c1ccc(Cl)cc1", "product": "C[C](C(=O)O)c1ccc(Cl)cc1 + [H]", "bond_dissociation_enthalpy_kcal_per_mol": 84.5}
{"substituent": "dihydroxyboryl", "molecule": "CC(B(O)O)C(=O)O", "product": "C[C](B(O)O)C(=O)O + [H]", "bond_dissociation_enthalpy_kcal_per_mol": 87.4}
{"substituent": "chloromethyl", "molecule": "CC(CCl)C(=O)O", "product": "C[C](CCl)C(=O)O + [H]", "bond_dissociation_enthalpy_kcal_per_mol": 90.8}
{"substituent": "propynyl", "molecule": "CC#CC(C)C(=O)O", "product": "CC#C[C](C)C(=O)O + [H]", "bond_dissociation_enthalpy_kcal_per_mol": 81.2}
{"substituent": "tert-butyl", "molecule": "CC(C(=O)O)C(C)(C)C", "product": "C[C](C(=O)O)C(C)(C)C + [H]", "bond_dissociation_enthalpy_kcal_per_mol": 92.0}
{"substituent": "vinyl", "molecule": "C=CC(C)C(=O)O", "product": "C=C[C](C)C(=O)O + [H]", "bond_dissociation_enthalpy_kcal_per_mol": 79.0}
{"substituent": "hydroxy", "molecule": "lactic acid (CC(O)C(=O)O)", "product": "C[C](O)C(=O)O + [H]", "bond_dissociation_enthalpy_kcal_per_mol": 81.6}
{"substituent": "difluoromethyl", "molecule": "CC(C(=O)O)C(F)F", "product": "C[C](C(=O)O)C(F)F + [H]", "bond_dissociation_enthalpy_kcal_per_mol": 93.3}
{"substituent": "4-(trifluoromethyl)phenyl", "molecule": "CC(C(=O)O)c1ccc(C(F)(F)F)cc1", "product": "C[C](C(=O)O)c1ccc(C(F)(F)F)cc1 + [H]", "bond_dissociation_enthalpy_kcal_per_mol": 85.3}
{"substituent": "ethyl", "molecule": "CCC(C)C(=O)O", "product": "CC[C](C)C(=O)O + [H]", "bond_dissociation_enthalpy_kcal_per_mol": 90.4}